**Vibrations, computed (isolated molecules, harmonic)**

**COC(=O)n1cnnc1C(C)=O, C6H7N3O3**

Harmonic vibrations (cm^-1): 41, 63, 85, 120, 131, 143, 170, 201, 249, 303, 352, 388, 467, 548, 588, 645, 669, 719, 783, 836, 878, 961, 975, 1008, 1026, 1053, 1121, 1186, 1188, 1228, 1258, 1297, 1385, 1397, 1439, 1472, 1476, 1486, 1499, 1502, 1506, 1538, 1765, 1830, 3052, 3077, 3129, 3166, 3175, 3198, 3285
Zero-point energy: 87.3 kcal/mol
Entropy at 298.15 K (vibrations below 60 cm^-1 counted as 60): 448.7 J/(mol K)
Rotational constants (GHz): 1.304, 0.919, 0.580

**O=S(=O)(c1ccncc1)[C@@]12CCCC[C@H]1CCCC2, C15H21NO2S**

Harmonic vibrations (cm^-1): 25, 60, 70, 122, 140, 180, 189, 221, 225, 258, 286, 287, 305, 318, 360, 364, 385, 403, 405, 423, 433, 503, 511, 516, 538, 588, 591, 640, 671, 731, 750, 767, 810, 832, 840, 855, 870, 890, 892, 896, 918, 956, 987, 996, 1003, 1004, 1006, 1043, 1050, 1078, 1088, 1098, 1116, 1118, 1122, 1138, 1138, 1172, 1174, 1182, 1192, 1195, 1237, 1253, 1273, 1279, 1302, 1305, 1333, 1336, 1346, 1357, 1362, 1366, 1376, 1380, 1388, 1396, 1400, 1406, 1407, 1434, 1482, 1492, 1492, 1494, 1494, 1500, 1508, 1511, 1515, 1608, 1622, 2950, 3011, 3012, 3018, 3025, 3042, 3046, 3050, 3050, 3073, 3077, 3078, 3079, 3104, 3108, 3118, 3119, 3180, 3182, 3210, 3210
Zero-point energy: 216.3 kcal/mol
Entropy at 298.15 K (vibrations below 60 cm^-1 counted as 60): 527.2 J/(mol K)
Rotational constants (GHz): 0.604, 0.305, 0.249